Calculated positions (Å), a relaxed molecule. Atoms in the order of the SMILES, hydrogens last

CO/C=C/[C@@H]1C[C@@H]1N:

Bonds of each atom but hydrogen, with their lengths:
C1: O2 1.413, H9 1.084, H10 1.092, H11 1.092
O2: C1 1.413, C3 1.356
C3: O2 1.356, C4 1.336, H12 1.082
C4: C3 1.336, C5 1.475, H13 1.080
C5: C4 1.475, C6 1.512, C7 1.510, H14 1.081
C6: C5 1.512, C7 1.498, H15 1.079, H16 1.079
C7: C5 1.510, C6 1.498, N8 1.439, H17 1.085
N8: C7 1.439, H18 1.010, H19 1.012

Double bond: C3=C4

Angles: C1–O2–C3 115°, O2–C3–C4 128°, C3–C4–C5 121°, C4–C5–C6 120°, C4–C5–C7 120°, C6–C5–C7 59°, C5–C6–C7 60°, C5–C7–C6 60°, C5–C7–N8 117°, C6–C7–N8 117°

atom	x (Å)	y (Å)	z (Å)
C1	2.306	0.145	-2.094
O2	2.196	1.339	-1.346
C3	1.268	1.325	-0.357
C4	0.459	0.319	-0.012
C5	-0.506	0.459	1.095
C6	-0.806	-0.718	1.995
C7	-1.845	-0.236	1.030
N8	-2.100	-1.070	-0.114
H9	3.070	0.322	-2.843
H10	2.600	-0.689	-1.454
H11	1.359	-0.097	-2.581
H12	1.252	2.275	0.161
H13	0.471	-0.626	-0.535
H14	-0.517	1.429	1.572
H15	-0.953	-0.535	3.048
H16	-0.322	-1.649	1.742
H17	-2.676	0.315	1.458
H18	-2.777	-1.785	0.112
H19	-2.478	-0.524	-0.878